## Calculated electron affinities of radicals (gas phase, 298.15 K, from a machine-learned potential, ±1.9 kJ/mol)

radical: anion | electron affinity (kJ/mol)
CSCC(=N)B([O])O: CSCC(=N)B([O-])O | 321